# Calculated conformers (gas phase, atoms numbered as in the SMILES, hydrogens last, machine-learned potential, ±0.4 kJ/mol)

## CC(C)(C)[C@@H]1O[C@H]1OC(F)(F)F

conformer	shape	relative energy (kJ/mol)
1	C1-C2-C5-O6 169°; O6-C7-O8-C9 -97°; C7-O8-C9-F10 175°	0.0
2	C1-C2-C5-O6 49°; O6-C7-O8-C9 159°; C7-O8-C9-F10 57°	3.8

## CC(=O)Nc1ccnc([C@@H](O)[C@H]2Cc3snnc32)c1

conformer	shape	relative energy (kJ/mol)
1	C1-C2-N4-C5 176°; C2-N4-C5-C6 -177°; N8-C9-C10-O11 -13°; C9-C10-O11-H27 13°; C9-C10-C12-C13 -163°; hydrogen bond O11-H···N8 1.95 Å	0.0
2	C1-C2-N4-C5 -178°; C2-N4-C5-C6 -178°; N8-C9-C10-O11 -13°; C9-C10-O11-H27 13°; C9-C10-C12-C13 -163°; hydrogen bond O11-H···N8 1.95 Å	0.1
3	C1-C2-N4-C5 177°; C2-N4-C5-C6 4°; N8-C9-C10-O11 -10°; C9-C10-O11-H27 10°; C9-C10-C12-C13 -162°; hydrogen bond O11-H···N8 1.93 Å	4.0
4	C1-C2-N4-C5 177°; C2-N4-C5-C6 3°; N8-C9-C10-O11 168°; C9-C10-O11-H27 177°; C9-C10-C12-C13 77°	5.0
5	C1-C2-N4-C5 -177°; C2-N4-C5-C6 0°; N8-C9-C10-O11 167°; C9-C10-O11-H27 177°; C9-C10-C12-C13 77°	5.0

## COc1c(B(O)O)cccc1C(C)=O

conformer	shape	relative energy (kJ/mol)
1	C1-O2-C3-C4 51°; C3-C4-B5-O6 -143°; C4-B5-O6-H18 7°; C4-B5-O7-H19 176°; C10-C11-C12-C13 -154°	0.0
2	C1-O2-C3-C4 -78°; C3-C4-B5-O6 147°; C4-B5-O6-H18 -6°; C4-B5-O7-H19 -179°; C10-C11-C12-C13 -54°	4.6

## N=CC(F)(F)F

conformer	shape	relative energy (kJ/mol)
1	N1-C2-C3-F4 121°	0.0
2	N1-C2-C3-F4 1°	3.4